**Bond dissociation enthalpies (calculated, isolated molecules, 298.15 K, ±2 kJ/mol)**

COP(=O)(OC)OC1CC(N)CO1

{"bond": "C-N", "radicals_formed": "COP(=O)(OC)OC1C[CH]CO1 + [NH2]", "bond_dissociation_enthalpy_kj_per_mol": 357}
{"bond": "C-O", "radicals_formed": "[CH3] + COP([O])(=O)OC1CC(N)CO1", "bond_dissociation_enthalpy_kj_per_mol": 384}
{"bond": "C-H", "radicals_formed": "COP(=O)(OC)OC1C[C](N)CO1 + [H]", "bond_dissociation_enthalpy_kj_per_mol": 392}
{"bond": "C-O", "radicals_formed": "COP([O])(=O)OC + NC1C[CH]OC1", "bond_dissociation_enthalpy_kj_per_mol": 398}
{"bond": "C-H", "radicals_formed": "COP(=O)(OC)OC1CC(N)[CH]O1 + [H]", "bond_dissociation_enthalpy_kj_per_mol": 398}
{"bond": "C-H", "radicals_formed": "COP(=O)(OC)O[C]1CC(N)CO1 + [H]", "bond_dissociation_enthalpy_kj_per_mol": 417}
{"bond": "C-H", "radicals_formed": "[CH2]OP(=O)(OC)OC1CC(N)CO1 + [H]", "bond_dissociation_enthalpy_kj_per_mol": 420}
{"bond": "C-H", "radicals_formed": "COP(=O)(OC)OC1[CH]C(N)CO1 + [H]", "bond_dissociation_enthalpy_kj_per_mol": 422}
{"bond": "N-H", "radicals_formed": "COP(=O)(OC)OC1CC([NH])CO1 + [H]", "bond_dissociation_enthalpy_kj_per_mol": 423}
{"bond": "O-P", "radicals_formed": "CO[P](=O)OC + NC1COC([O])C1", "bond_dissociation_enthalpy_kj_per_mol": 471}
{"bond": "O-P", "radicals_formed": "C[O] + CO[P](=O)OC1CC(N)CO1", "bond_dissociation_enthalpy_kj_per_mol": 472}

CCN1CCN([N+](=O)[O-])CC1

{"bond": "N-N", "radicals_formed": "CCN1CC[N]CC1 + O=[N+][O-]", "bond_dissociation_enthalpy_kj_per_mol": 204}
{"bond": "C-N", "radicals_formed": "[CH2]C + O=[N+]([O-])N1CC[N]CC1", "bond_dissociation_enthalpy_kj_per_mol": 339}
{"bond": "C-C", "radicals_formed": "[CH3] + [CH2]N1CCN([N+](=O)[O-])CC1", "bond_dissociation_enthalpy_kj_per_mol": 346}
{"bond": "C-H", "radicals_formed": "C[CH]N1CCN([N+](=O)[O-])CC1 + [H]", "bond_dissociation_enthalpy_kj_per_mol": 389}
{"bond": "C-H", "radicals_formed": "CCN1[CH]CN([N+](=O)[O-])CC1 + [H]", "bond_dissociation_enthalpy_kj_per_mol": 391}
{"bond": "C-H", "radicals_formed": "CCN1C[CH]N([N+](=O)[O-])CC1 + [H]", "bond_dissociation_enthalpy_kj_per_mol": 394}
{"bond": "C-H", "radicals_formed": "[CH2]CN1CCN([N+](=O)[O-])CC1 + [H]", "bond_dissociation_enthalpy_kj_per_mol": 423}

COP(=O)(OC)OC1CCCC(C(=O)O)C1

{"bond": "C-O", "radicals_formed": "[CH3] + COP([O])(=O)OC1CCCC(C(=O)O)C1", "bond_dissociation_enthalpy_kj_per_mol": 379}
{"bond": "C-H", "radicals_formed": "COP(=O)(OC)OC1CCC[C](C(=O)O)C1 + [H]", "bond_dissociation_enthalpy_kj_per_mol": 385}
{"bond": "C-C", "radicals_formed": "COP(=O)(OC)OC1C[CH]CCC1 + O=[C]O", "bond_dissociation_enthalpy_kj_per_mol": 385}
{"bond": "C-O", "radicals_formed": "COP([O])(=O)OC + O=C(O)C1C[CH]CCC1", "bond_dissociation_enthalpy_kj_per_mol": 398}
{"bond": "C-H", "radicals_formed": "COP(=O)(OC)O[C]1CCCC(C(=O)O)C1 + [H]", "bond_dissociation_enthalpy_kj_per_mol": 417}
{"bond": "C-H", "radicals_formed": "[CH2]OP(=O)(OC)OC1CCCC(C(=O)O)C1 + [H]", "bond_dissociation_enthalpy_kj_per_mol": 418}
{"bond": "C-H", "radicals_formed": "COP(=O)(OC)OC1C[CH]CC(C(=O)O)C1 + [H]", "bond_dissociation_enthalpy_kj_per_mol": 418}
{"bond": "C-H", "radicals_formed": "COP(=O)(OC)OC1[CH]CCC(C(=O)O)C1 + [H]", "bond_dissociation_enthalpy_kj_per_mol": 418}
{"bond": "C-H", "radicals_formed": "COP(=O)(OC)OC1CC[CH]C(C(=O)O)C1 + [H]", "bond_dissociation_enthalpy_kj_per_mol": 420}
{"bond": "C-H", "radicals_formed": "COP(=O)(OC)OC1[CH]C(C(=O)O)CCC1 + [H]", "bond_dissociation_enthalpy_kj_per_mol": 422}
{"bond": "C-O", "radicals_formed": "COP(=O)(OC)OC1CCCC([C]=O)C1 + [OH]", "bond_dissociation_enthalpy_kj_per_mol": 457}
{"bond": "O-H", "radicals_formed": "COP(=O)(OC)OC1CCCC(C([O])=O)C1 + [H]", "bond_dissociation_enthalpy_kj_per_mol": 458}
{"bond": "O-P", "radicals_formed": "C[O] + CO[P](=O)OC1CCCC(C(=O)O)C1", "bond_dissociation_enthalpy_kj_per_mol": 474}
{"bond": "O-P", "radicals_formed": "CO[P](=O)OC + [O]C1CCCC(C(=O)O)C1", "bond_dissociation_enthalpy_kj_per_mol": 482}

CC(=O)C1CCCC(S(C)(=O)=O)C1

{"bond": "C-S", "radicals_formed": "CC(=O)C1CCCC([S](=O)=O)C1 + [CH3]", "bond_dissociation_enthalpy_kj_per_mol": 300}
{"bond": "C-S", "radicals_formed": "CC(=O)C1C[CH]CCC1 + C[S](=O)=O", "bond_dissociation_enthalpy_kj_per_mol": 305}
{"bond": "C-C", "radicals_formed": "C[C]=O + CS(=O)(=O)C1C[CH]CCC1", "bond_dissociation_enthalpy_kj_per_mol": 347}
{"bond": "C-C", "radicals_formed": "[CH3] + CS(=O)(=O)C1CCCC([C]=O)C1", "bond_dissociation_enthalpy_kj_per_mol": 355}
{"bond": "C-H", "radicals_formed": "CC(=O)[C]1CCCC(S(C)(=O)=O)C1 + [H]", "bond_dissociation_enthalpy_kj_per_mol": 374}
{"bond": "C-H", "radicals_formed": "[CH2]C(=O)C1CCCC(S(C)(=O)=O)C1 + [H]", "bond_dissociation_enthalpy_kj_per_mol": 403}
{"bond": "C-H", "radicals_formed": "CC(=O)C1CCC[C](S(C)(=O)=O)C1 + [H]", "bond_dissociation_enthalpy_kj_per_mol": 407}
{"bond": "C-H", "radicals_formed": "CC(=O)C1[CH]C(S(C)(=O)=O)CCC1 + [H]", "bond_dissociation_enthalpy_kj_per_mol": 412}
{"bond": "C-H", "radicals_formed": "CC(=O)C1CC[CH]C(S(C)(=O)=O)C1 + [H]", "bond_dissociation_enthalpy_kj_per_mol": 412}
{"bond": "C-H", "radicals_formed": "CC(=O)C1[CH]CCC(S(C)(=O)=O)C1 + [H]", "bond_dissociation_enthalpy_kj_per_mol": 413}
{"bond": "C-H", "radicals_formed": "CC(=O)C1C[CH]CC(S(C)(=O)=O)C1 + [H]", "bond_dissociation_enthalpy_kj_per_mol": 415}
{"bond": "C-H", "radicals_formed": "[CH2]S(=O)(=O)C1CCCC(C(C)=O)C1 + [H]", "bond_dissociation_enthalpy_kj_per_mol": 436}

Cc1cccc(C=CCN(C)C)c1

{"bond": "C-N", "radicals_formed": "[CH2]C=Cc1cccc(C)c1 + C[N]C", "bond_dissociation_enthalpy_kj_per_mol": 255}
{"bond": "C-H", "radicals_formed": "Cc1cccc(C=C[CH]N(C)C)c1 + [H]", "bond_dissociation_enthalpy_kj_per_mol": 311}
{"bond": "C-N", "radicals_formed": "C[N]CC=Cc1cccc(C)c1 + [CH3]", "bond_dissociation_enthalpy_kj_per_mol": 333}
{"bond": "C-H", "radicals_formed": "[CH2]c1cccc(C=CCN(C)C)c1 + [H]", "bond_dissociation_enthalpy_kj_per_mol": 374}
{"bond": "C-H", "radicals_formed": "[CH2]N(C)CC=Cc1cccc(C)c1 + [H]", "bond_dissociation_enthalpy_kj_per_mol": 387}
{"bond": "C-C", "radicals_formed": "[CH]=Cc1cccc(C)c1 + [CH2]N(C)C", "bond_dissociation_enthalpy_kj_per_mol": 390}
{"bond": "C-C", "radicals_formed": "[CH3] + CN(C)CC=Cc1c[c]ccc1", "bond_dissociation_enthalpy_kj_per_mol": 431}
{"bond": "C-H", "radicals_formed": "Cc1cccc([C]=CCN(C)C)c1 + [H]", "bond_dissociation_enthalpy_kj_per_mol": 435}
{"bond": "C-H", "radicals_formed": "Cc1cccc(C=[C]CN(C)C)c1 + [H]", "bond_dissociation_enthalpy_kj_per_mol": 457}
{"bond": "C-H", "radicals_formed": "Cc1[c]c(C=CCN(C)C)ccc1 + [H]", "bond_dissociation_enthalpy_kj_per_mol": 469}
{"bond": "C-H", "radicals_formed": "Cc1c[c]cc(C=CCN(C)C)c1 + [H]", "bond_dissociation_enthalpy_kj_per_mol": 470}
{"bond": "C-H", "radicals_formed": "Cc1cc[c]c(C=CCN(C)C)c1 + [H]", "bond_dissociation_enthalpy_kj_per_mol": 470}
{"bond": "C-H", "radicals_formed": "Cc1[c]ccc(C=CCN(C)C)c1 + [H]", "bond_dissociation_enthalpy_kj_per_mol": 472}
{"bond": "C-C", "radicals_formed": "Cc1c[c]ccc1 + [CH]=CCN(C)C", "bond_dissociation_enthalpy_kj_per_mol": 489}

COc1ccc(C=C=Cc2ccncc2)cc1

{"bond": "C-O", "radicals_formed": "[CH3] + [O]c1ccc(C=C=Cc2ccncc2)cc1", "bond_dissociation_enthalpy_kj_per_mol": 261}
{"bond": "C-H", "radicals_formed": "COc1ccc([C]=C=Cc2ccncc2)cc1 + [H]", "bond_dissociation_enthalpy_kj_per_mol": 338}
{"bond": "C-H", "radicals_formed": "COc1ccc(C=C=[C]c2ccncc2)cc1 + [H]", "bond_dissociation_enthalpy_kj_per_mol": 340}
{"bond": "C-C", "radicals_formed": "[CH]=C=Cc1ccc(OC)cc1 + [c]1ccncc1", "bond_dissociation_enthalpy_kj_per_mol": 373}
{"bond": "C-C", "radicals_formed": "COc1cc[c]cc1 + [CH]=C=Cc1ccncc1", "bond_dissociation_enthalpy_kj_per_mol": 384}
{"bond": "C-H", "radicals_formed": "[CH2]Oc1ccc(C=C=Cc2ccncc2)cc1 + [H]", "bond_dissociation_enthalpy_kj_per_mol": 409}
{"bond": "C-O", "radicals_formed": "C[O] + C(=Cc1cc[c]cc1)=Cc1ccncc1", "bond_dissociation_enthalpy_kj_per_mol": 428}
{"bond": "C-H", "radicals_formed": "COc1ccc(C=C=Cc2c[c]ncc2)cc1 + [H]", "bond_dissociation_enthalpy_kj_per_mol": 448}
{"bond": "C-H", "radicals_formed": "COc1[c]cc(C=C=Cc2ccncc2)cc1 + [H]", "bond_dissociation_enthalpy_kj_per_mol": 471}
{"bond": "C-H", "radicals_formed": "COc1c[c]c(C=C=Cc2ccncc2)cc1 + [H]", "bond_dissociation_enthalpy_kj_per_mol": 472}
{"bond": "C-H", "radicals_formed": "COc1ccc(C=C=Cc2[c]cncc2)cc1 + [H]", "bond_dissociation_enthalpy_kj_per_mol": 474}

Nc1ccc(CN=C=O)cc1

{"bond": "C-N", "radicals_formed": "[CH2]c1ccc(N)cc1 + [N]=C=O", "bond_dissociation_enthalpy_kj_per_mol": 328}
{"bond": "C-H", "radicals_formed": "Nc1ccc([CH]N=C=O)cc1 + [H]", "bond_dissociation_enthalpy_kj_per_mol": 341}
{"bond": "N-H", "radicals_formed": "[NH]c1ccc(CN=C=O)cc1 + [H]", "bond_dissociation_enthalpy_kj_per_mol": 384}
{"bond": "C-C", "radicals_formed": "Nc1cc[c]cc1 + [CH2]N=C=O", "bond_dissociation_enthalpy_kj_per_mol": 408}
{"bond": "C-N", "radicals_formed": "[NH2] + O=C=NCc1cc[c]cc1", "bond_dissociation_enthalpy_kj_per_mol": 439}
{"bond": "C-H", "radicals_formed": "Nc1c[c]c(CN=C=O)cc1 + [H]", "bond_dissociation_enthalpy_kj_per_mol": 472}
{"bond": "C-H", "radicals_formed": "Nc1[c]cc(CN=C=O)cc1 + [H]", "bond_dissociation_enthalpy_kj_per_mol": 475}

COCC=CCCO

{"bond": "C-O", "radicals_formed": "C[O] + [CH2]C=CCCO", "bond_dissociation_enthalpy_kj_per_mol": 298}
{"bond": "C-C", "radicals_formed": "[CH2]C=CCOC + [CH2]O", "bond_dissociation_enthalpy_kj_per_mol": 308}
{"bond": "C-H", "radicals_formed": "CO[CH]C=CCCO + [H]", "bond_dissociation_enthalpy_kj_per_mol": 346}
{"bond": "C-O", "radicals_formed": "[CH3] + [O]CC=CCCO", "bond_dissociation_enthalpy_kj_per_mol": 353}
{"bond": "C-H", "radicals_formed": "COCC=C[CH]CO + [H]", "bond_dissociation_enthalpy_kj_per_mol": 370}
{"bond": "C-H", "radicals_formed": "COCC=CC[CH]O + [H]", "bond_dissociation_enthalpy_kj_per_mol": 392}
{"bond": "C-O", "radicals_formed": "[CH2]CC=CCOC + [OH]", "bond_dissociation_enthalpy_kj_per_mol": 402}
{"bond": "C-H", "radicals_formed": "[CH2]OCC=CCCO + [H]", "bond_dissociation_enthalpy_kj_per_mol": 405}
{"bond": "C-C", "radicals_formed": "[CH2]OC + [CH]=CCCO", "bond_dissociation_enthalpy_kj_per_mol": 410}
{"bond": "C-C", "radicals_formed": "[CH]=CCOC + [CH2]CO", "bond_dissociation_enthalpy_kj_per_mol": 431}
{"bond": "O-H", "radicals_formed": "COCC=CCC[O] + [H]", "bond_dissociation_enthalpy_kj_per_mol": 446}
{"bond": "C-H", "radicals_formed": "COCC=[C]CCO + [H]", "bond_dissociation_enthalpy_kj_per_mol": 449}
{"bond": "C-H", "radicals_formed": "COC[C]=CCCO + [H]", "bond_dissociation_enthalpy_kj_per_mol": 458}